## Electron affinities of radicals (calculated, gas phase, 298.15 K, ±0.02 eV)

radical: anion | electron affinity (eV)
CC(=O)CNCC[NH]: CC(=O)CNCC[NH-] | 1.247
CC(=O)[CH]NCCN: CC(=O)[CH-]NCCN | 1.366
CC(=O)C[N]CCN: CC(=O)C[N-]CCN | 1.411
ClC1=N[N]CC1: ClC1=N[N-]CC1 | 1.487
[CH2]C(=O)CNCCN: [CH2-]C(=O)CNCCN | 2.095
[CH2]S(=O)CC=O: [CH2-]S(=O)CC=O | 2.155
[O]Nc1c(B(O)O)ccnc1OC(=O)c1ccnnc1F: O=C(Oc1nccc(B(O)O)c1N[O-])c1ccnnc1F | 2.436
O=C(Oc1nccc(B(O)O)c1[N]O)c1ccnnc1F: O=C(Oc1nccc(B(O)O)c1[N-]O)c1ccnnc1F | 2.557
CS(=O)[CH]C=O: CS(=O)[CH-]C=O | 2.854
NC(=O)[C](C=O)CCCO: NC(=O)[C-](C=O)CCCO | 3.002
[CH2]S(=O)(=O)c1ccncc1[N+](=O)[O-]: [CH2-]S(=O)(=O)c1ccncc1[N+](=O)[O-] | 3.023
[NH]C(=O)C(C=O)CCCO: [NH-]C(=O)C(C=O)CCCO | 3.599
[O]B(O)c1ccnc(OC(=O)c2ccnnc2F)c1NO: O=C(Oc1nccc(B([O-])O)c1NO)c1ccnnc1F | 4.164